Conformers (calculated, isolated molecules, atoms numbered as in the SMILES, hydrogens last, ±0.4 kJ/mol)

**O=C(Nc1ccccc1)[C@@H]1CCC[C@H]2Sc3oncc3[C@H]21**

conformer: shape, ΔE (kJ/mol)
- 1: O1-C2-N3-C4 8°; C2-N3-C4-C5 -19°; O1-C2-C10-C11 43°; C2 on C10 equatorial; S15 on C14 axial; C20 on C21 equatorial, 0.0
- 2: O1-C2-N3-C4 6°; C2-N3-C4-C5 167°; O1-C2-C10-C11 47°; C2 on C10 equatorial; S15 on C14 axial; C20 on C21 equatorial, 0.2
- 3: O1-C2-N3-C4 0°; C2-N3-C4-C5 -2°; O1-C2-C10-C11 74°; C2 on C10 equatorial; S15 on C14 axial; C20 on C21 equatorial, 2.0
- 4: O1-C2-N3-C4 -2°; C2-N3-C4-C5 -175°; O1-C2-C10-C11 104°; C2 on C10 axial; S15 on C14 equatorial; C20 on C21 axial, 11.7
- 5: O1-C2-N3-C4 5°; C2-N3-C4-C5 -12°; O1-C2-C10-C11 50°, 13.3

**NC[C@@H]1C[C@H](C(N)=O)OC1=O**

- 1: H12-N1-C2-C3 -162°; N1-C2-C3-C4 63°; C4-C5-C6-N7 -109°; C5-C6-N7-H20 180°, 0.0
- 2: H12-N1-C2-C3 177°; N1-C2-C3-C4 -172°; C4-C5-C6-N7 -113°; C5-C6-N7-H20 -178°, 2.6
- 3: H12-N1-C2-C3 -171°; N1-C2-C3-C4 -68°; C4-C5-C6-N7 -113°; C5-C6-N7-H20 -178°, 6.5
- 4: H12-N1-C2-C3 171°; N1-C2-C3-C4 -62°; C4-C5-C6-N7 -111°; C5-C6-N7-H20 -178°, 7.4

**CC/C(CCO)=N/C**

- 1: C1-C2-C3-C4 172°; C2-C3-C4-C5 -97°; C3-C4-C5-O6 176°; C4-C5-O6-H18 178°, 0.0
- 2: C1-C2-C3-C4 107°; C2-C3-C4-C5 -69°; C3-C4-C5-O6 -61°; C4-C5-O6-H18 59°, 2.2
- 3: C1-C2-C3-C4 79°; C2-C3-C4-C5 98°; C3-C4-C5-O6 -179°; C4-C5-O6-H18 65°, 2.9
- 4: C1-C2-C3-C4 79°; C2-C3-C4-C5 90°; C3-C4-C5-O6 -175°; C4-C5-O6-H18 -65°, 3.6
- 5: C1-C2-C3-C4 65°; C2-C3-C4-C5 40°; C3-C4-C5-O6 56°; C4-C5-O6-H18 60°, 5.7